**Enthalpies of isomers of C6H10F3NO (computed, gas phase, 298.15 K, ±0.009 eV)**

| isomer | ΔH relative to the lowest isomer listed (eV) |
| --- | --- |
| N[C@@H]1CC[C@@H](C(F)(F)F)CO1 | 0.000 |
| N[C@@H]1CC[C@H](C(F)(F)F)CO1 | 0.096 |